Effects of one substituent, calculated (gas phase, 298.15 K, ±0.02 eV)

**Bond dissociation enthalpy**

substituent,molecule,product,bond dissociation enthalpy (eV)
amino,CCc1cnc(N)cn1,CCc1cnc(N)[c]n1 + [H],4.565
vinyl,C=Cc1cnc(CC)cn1,C=Cc1[c]nc(CC)cn1 + [H],4.600
aminomethyl,CCc1cnc(CN)cn1,CCc1cnc(CN)[c]n1 + [H],4.601
hydroxymethyl,CCc1cnc(CO)cn1,CCc1cnc(CO)[c]n1 + [H],4.620
mercapto,CCc1cnc(S)cn1,CCc1cnc(S)[c]n1 + [H],4.630
H,CCc1cnccn1,CCc1cnc[c]n1 + [H],4.641
methoxy,CCc1cnc(OC)cn1,CCc1cnc(OC)[c]n1 + [H],4.645
chloro,CCc1cnc(Cl)cn1,CCc1cnc(Cl)[c]n1 + [H],4.691
cyano,CCc1cnc(C#N)cn1,CCc1cnc(C#N)[c]n1 + [H],4.694
acetyl,CCc1cnc(C(C)=O)cn1,CCc1cnc(C(C)=O)[c]n1 + [H],4.712
carbamoyl,CCc1cnc(C(N)=O)cn1,CCc1cnc(C(N)=O)[c]n1 + [H],4.743
carboxy,CCc1cnc(C(=O)O)cn1,CCc1cnc(C(=O)O)[c]n1 + [H],4.751

**Hydration of the carbonyl group with O**

substituent,molecule,product,reaction enthalpy (eV)
amino,NC(CC=O)CC1CC1,NC(CC(O)O)CC1CC1,-0.407
vinyl,C=CC(CC=O)CC1CC1,C=CC(CC(O)O)CC1CC1,-0.324
silyl,O=CCC([SiH3])CC1CC1,OC(O)CC([SiH3])CC1CC1,-0.289
benzyl,O=CCC(Cc1ccccc1)CC1CC1,OC(O)CC(Cc1ccccc1)CC1CC1,-0.287
cyclopropyl,O=CCC(CC1CC1)C1CC1,OC(O)CC(CC1CC1)C1CC1,-0.286
difluoromethyl,O=CCC(CC1CC1)C(F)F,OC(O)CC(CC1CC1)C(F)F,-0.280
2-thienyl,O=CCC(CC1CC1)c1cccs1,OC(O)CC(CC1CC1)c1cccs1,-0.278
methyl,CC(CC=O)CC1CC1,CC(CC(O)O)CC1CC1,-0.272
H,O=CCCCC1CC1,OC(O)CCCC1CC1,-0.272